**Computed reaction thermochemistry (gas phase, 298.15 K, ±0.04 eV)**

{"reaction": "CS(=O)(=O)c1cc2nccnc2cn1 + nitric acid, O[N+](=O)[O-] -> CS(=O)(=O)c1cc2nccnc2c([N+](=O)[O-])n1 + water, O", "type": "nitration of the aromatic ring with nitric acid", "heat_of_reaction_ev": -0.952}
{"reaction": "CS(=O)(=O)c1cc2nccnc2cn1 + chlorine, ClCl -> CS(=O)(=O)c1cc2nccnc2c(Cl)n1 + hydrogen chloride, Cl", "type": "chlorination of the aromatic ring", "heat_of_reaction_ev": -1.230}
{"reaction": "CS(=O)(=O)c1cc2nccnc2cn1 + chlorine, ClCl -> CS(=O)(=O)c1ncc2nccnc2c1Cl + hydrogen chloride, Cl", "type": "chlorination of the aromatic ring", "heat_of_reaction_ev": -0.955}
{"reaction": "CS(=O)(=O)c1cc2nccnc2cn1 + nitric acid, O[N+](=O)[O-] -> CS(=O)(=O)c1cc2ncc([N+](=O)[O-])nc2cn1 + water, O", "type": "nitration of the aromatic ring with nitric acid", "heat_of_reaction_ev": -1.055}
{"reaction": "CS(=O)(=O)c1cc2nnccc2nn1 + chlorine, ClCl -> O=S(=O)(CCl)c1cc2nnccc2nn1 + hydrogen chloride, Cl", "type": "chlorination of a saturated carbon", "heat_of_reaction_ev": -0.989}
{"reaction": "CS(=O)(=O)c1cc2nnccc2nn1 + chlorine, ClCl -> CS(=O)(=O)c1cc2nncc(Cl)c2nn1 + hydrogen chloride, Cl", "type": "chlorination of the aromatic ring", "heat_of_reaction_ev": -1.117}
{"reaction": "CS(=O)(=O)c1cc2nnccc2nn1 + chlorine, ClCl -> CS(=O)(=O)c1nnc2ccnnc2c1Cl + hydrogen chloride, Cl", "type": "chlorination of the aromatic ring", "heat_of_reaction_ev": -0.975}
{"reaction": "CS(=O)(=O)c1cc2nnccc2nn1 + nitric acid, O[N+](=O)[O-] -> CS(=O)(=O)c1cc2nncc([N+](=O)[O-])c2nn1 + water, O", "type": "nitration of the aromatic ring with nitric acid", "heat_of_reaction_ev": -0.757}
{"reaction": "CS(=O)(=O)c1ccc(C=Cc2cn[nH]c2)nn1 + bromine, BrBr -> CS(=O)(=O)c1ccc(C(Br)C(Br)c2cn[nH]c2)nn1", "type": "addition of bromine to the C=C bond", "heat_of_reaction_ev": -0.855}
{"reaction": "CS(=O)(=O)c1ccc(C=Cc2cn[nH]c2)nn1 + water, O -> CS(=O)(=O)c1ccc(CC(O)c2cn[nH]c2)nn1", "type": "addition of water to the C=C bond", "heat_of_reaction_ev": -0.271}
{"reaction": "CS(=O)(=O)c1ccc(C=Cc2cn[nH]c2)nn1 + hydrogen, [H][H] -> CS(=O)(=O)c1ccc(CCc2cn[nH]c2)nn1", "type": "hydrogenation of the C=C bond", "heat_of_reaction_ev": -1.069}
{"reaction": "CS(=O)(=O)c1ccc(C=Cc2cn[nH]c2)nn1 + hydrogen bromide, Br -> CS(=O)(=O)c1ccc(C(Br)Cc2cn[nH]c2)nn1", "type": "addition of hydrogen bromide to the C=C bond", "heat_of_reaction_ev": -0.474}
{"reaction": "CS(=O)(=O)c1ccc(C=NO)cn1 + chlorine, ClCl -> CS(=O)(=O)c1cc(Cl)c(C=NO)cn1 + hydrogen chloride, Cl", "type": "chlorination of the aromatic ring", "heat_of_reaction_ev": -1.179}
{"reaction": "CS(=O)(=O)c1ccc(C=NO)cn1 + methane, C -> C=NO + Cc1ccc(S(C)(=O)=O)nc1", "type": "exchange of groups with methane", "heat_of_reaction_ev": 0.305}
{"reaction": "CS(=O)(=O)c1ccc(C=NO)cn1 + chlorine, ClCl -> O=S(=O)(CCl)c1ccc(C=NO)cn1 + hydrogen chloride, Cl", "type": "chlorination of a saturated carbon", "heat_of_reaction_ev": -1.006}
{"reaction": "CS(=O)(=O)c1ccc(C=NO)cn1 + hydrogen, [H][H] -> CS(=O)(=O)c1ccc(CNO)cn1", "type": "hydrogenation of the C=N bond", "heat_of_reaction_ev": -0.551}
{"reaction": "CS(=O)(=O)c1ccc(NCc2ccnnc2Cl)nc1C(F)(F)F + chlorine, ClCl -> O=S(=O)(CCl)c1ccc(NCc2ccnnc2Cl)nc1C(F)(F)F + hydrogen chloride, Cl", "type": "chlorination of a saturated carbon", "heat_of_reaction_ev": -1.006}
{"reaction": "CS(=O)(=O)c1ccc(NCc2ccnnc2Cl)nc1C(F)(F)F + methane, C -> CNc1ccc(S(C)(=O)=O)c(C(F)(F)F)n1 + Cc1ccnnc1Cl", "type": "exchange of groups with methane", "heat_of_reaction_ev": 0.192}
{"reaction": "CS(=O)(=O)c1ccc(NCc2ccnnc2Cl)nc1C(F)(F)F + chlorine, ClCl -> CS(=O)(=O)c1ccc(NC(Cl)c2ccnnc2Cl)nc1C(F)(F)F + hydrogen chloride, Cl", "type": "chlorination of a saturated carbon", "heat_of_reaction_ev": -1.078}
{"reaction": "CS(=O)(=O)c1ccc(NCc2ccnnc2Cl)nc1C(F)(F)F + chlorine, ClCl -> CS(=O)(=O)c1c(Cl)cc(NCc2ccnnc2Cl)nc1C(F)(F)F + hydrogen chloride, Cl", "type": "chlorination of the aromatic ring", "heat_of_reaction_ev": -0.921}
{"reaction": "CS(=O)(=O)c1ccc(SCCS(=O)(=O)c2ccc[nH]2)cc1 + chlorine, ClCl -> CS(=O)(=O)c1ccc(SCC(Cl)S(=O)(=O)c2ccc[nH]2)cc1 + hydrogen chloride, Cl", "type": "chlorination of a saturated carbon", "heat_of_reaction_ev": -1.076}
{"reaction": "CS(=O)(=O)c1ccc(SCCS(=O)(=O)c2ccc[nH]2)cc1 + nitric acid, O[N+](=O)[O-] -> CS(=O)(=O)c1ccc(SCCS(=O)(=O)c2cc([N+](=O)[O-])c[nH]2)cc1 + water, O", "type": "nitration of the aromatic ring with nitric acid", "heat_of_reaction_ev": -1.225}
{"reaction": "CS(=O)(=O)c1ccc(SCCS(=O)(=O)c2ccc[nH]2)cc1 + hydrogen peroxide, OO -> CS(=O)(=O)c1ccc(S(=O)CCS(=O)(=O)c2ccc[nH]2)cc1 + water, O", "type": "oxidation of the sulfur atom with hydrogen peroxide", "heat_of_reaction_ev": -2.224}
{"reaction": "CS(=O)(=O)c1ccc(SCCS(=O)(=O)c2ccc[nH]2)cc1 + chlorine, ClCl -> CS(=O)(=O)c1ccc(SCCS(=O)(=O)c2cc(Cl)c[nH]2)cc1 + hydrogen chloride, Cl", "type": "chlorination of the aromatic ring", "heat_of_reaction_ev": -1.207}
{"reaction": "CS(=O)(=O)c1cccc(Oc2nncnc2S(N)(=O)=O)c1 + nitric acid, O[N+](=O)[O-] -> CS(=O)(=O)c1cc(Oc2nncnc2S(N)(=O)=O)ccc1[N+](=O)[O-] + water, O", "type": "nitration of the aromatic ring with nitric acid", "heat_of_reaction_ev": -0.928}
{"reaction": "CS(=O)(=O)c1cccc(Oc2nncnc2S(N)(=O)=O)c1 + chlorine, ClCl -> CS(=O)(=O)c1ccc(Cl)c(Oc2nncnc2S(N)(=O)=O)c1 + hydrogen chloride, Cl", "type": "chlorination of the aromatic ring", "heat_of_reaction_ev": -1.189}
{"reaction": "CS(=O)(=O)c1cccc(Oc2nncnc2S(N)(=O)=O)c1 + chlorine, ClCl -> CS(=O)(=O)c1cc(Oc2nncnc2S(N)(=O)=O)ccc1Cl + hydrogen chloride, Cl", "type": "chlorination of the aromatic ring", "heat_of_reaction_ev": -1.037}
{"reaction": "CS(=O)(=O)c1cccc(Oc2nncnc2S(N)(=O)=O)c1 + chlorine, ClCl -> NS(=O)(=O)c1ncnnc1Oc1cccc(S(=O)(=O)CCl)c1 + hydrogen chloride, Cl", "type": "chlorination of a saturated carbon", "heat_of_reaction_ev": -0.998}